# Bond strengths of OCc1ccc(CO)o1 (calculated, isolated molecules, 298.15 K, from a machine-learned potential, ±2 kJ/mol)

bond	radicals formed	bond dissociation enthalpy (kJ/mol)
C-O	[OH] + [CH2]c1ccc(CO)o1	322.8
C-C	[CH2]O + OCc1cc[c]o1	450.5
O-H	[O]Cc1ccc(CO)o1 + [H]	445.4
C-H	O[CH]c1ccc(CO)o1 + [H]	338.6
C-H	OCc1[c]cc(CO)o1 + [H]	502.1